# Calculated bonds broken and formed (isolated molecules, 298.15 K, bond dissociation enthalpies in kJ/mol, from a machine-learned potential, ±2 kJ/mol)

NC(N)C(=O)NCO + hydrogen chloride (Cl) -> OCCl + NC(=O)C(N)N; broken C-N in NC(N)C(=O)NCO 423.5, Cl-H in hydrogen chloride (Cl) 431.1; formed C-Cl in OCCl 348.1, N-H in NC(=O)C(N)N 482.5; ΔH 854.6 - 830.6 = 24.0 kJ/mol

C=CCC(O)CC(C)C + water (O) -> CC(C)CC(O)CO + ethylene (C=C); broken C-C in C=CCC(O)CC(C)C 422.7, O-H in water (O) 496.4; formed C-O in CC(C)CC(O)CO 402.8, C-H in ethylene (C=C) 462.1; ΔH 919.1 - 864.9 = 54.2 kJ/mol